Calculated positions (Å), relaxed molecules. Atoms in the order of the SMILES, hydrogens last

C=C[C@@H](O/C=C/Cc1ccccc1)OC(C)=O

Bonds of each atom but hydrogen, with their lengths:
C1: C2 1.329, H18 1.080, H19 1.081
C2: C1 1.329, C3 1.488, H20 1.082
C3: C2 1.488, O4 1.398, O14 1.436, H21 1.088
O4: C3 1.398, C5 1.368
C5: O4 1.368, C6 1.332, H22 1.080
C6: C5 1.332, C7 1.501, H23 1.082
C7: C6 1.501, C8 1.511, H24 1.092, H25 1.092
C8: C7 1.511, C9 1.397, C13 1.392
C9: C8 1.397, C10 1.388, H26 1.082
C10: C9 1.388, C11 1.393, H27 1.081
C11: C10 1.393, C12 1.390, H28 1.081
C12: C11 1.390, C13 1.393, H29 1.081
C13: C8 1.392, C12 1.393, H30 1.083
O14: C3 1.436, C15 1.352
C15: O14 1.352, C16 1.497, O17 1.205
C16: C15 1.497, H31 1.083, H32 1.091, H33 1.087
O17: C15 1.205

Angles: C1–C2–C3 122°, C2–C3–O4 108°, C2–C3–O14 109°, O4–C3–O14 107°, C3–O4–C5 117°, O4–C5–C6 128°, C5–C6–C7 122°, C6–C7–C8 110°, C7–C8–C9 120°, C7–C8–C13 121°, C9–C8–C13 119°, C8–C9–C10 121°, C9–C10–C11 120°, C10–C11–C12 120°, C11–C12–C13 120°, C8–C13–C12 121°, C3–O14–C15 118°, O14–C15–C16 111°, O14–C15–O17 124°, C16–C15–O17 125°

atom x y z
C1 2.220 3.254 3.140
C2 2.523 2.150 2.465
C3 1.665 1.643 1.360
O4 2.484 1.390 0.256
C5 1.857 1.024 -0.904
C6 0.550 1.031 -1.160
C7 -0.012 0.487 -2.441
C8 -0.844 -0.742 -2.157
C9 -0.221 -1.948 -1.828
C10 -0.973 -3.069 -1.503
C11 -2.364 -2.999 -1.492
C12 -2.993 -1.802 -1.812
C13 -2.235 -0.682 -2.144
O14 1.088 0.386 1.746
C15 -0.250 0.346 1.939
C16 -0.715 -1.065 2.123
O17 -0.959 1.320 1.927
H18 2.840 3.603 3.953
H19 1.340 3.834 2.898
H20 3.395 1.554 2.698
H21 0.862 2.338 1.122
H22 2.585 0.699 -1.633
H23 -0.171 1.353 -0.421
H24 0.802 0.238 -3.125
H25 -0.634 1.237 -2.934
H26 0.860 -2.000 -1.819
H27 -0.477 -3.998 -1.258
H28 -2.951 -3.870 -1.237
H29 -4.072 -1.738 -1.806
H30 -2.729 0.249 -2.394
H31 -1.712 -1.064 2.547
H32 -0.740 -1.543 1.143
H33 -0.022 -1.618 2.752

C=C[C@@H]1NC(=O)[C@@H]1CF

Bonds of each atom but hydrogen, with their lengths:
C1: C2 1.330, H10 1.080, H11 1.082
C2: C1 1.330, C3 1.493, H12 1.083
C3: C2 1.493, N4 1.464, C7 1.564, H13 1.091
N4: C3 1.464, C5 1.366, H14 1.006
C5: N4 1.366, O6 1.202, C7 1.540
O6: C5 1.202
C7: C3 1.564, C5 1.540, C8 1.501, H15 1.088
C8: C7 1.501, F9 1.390, H16 1.089, H17 1.088
F9: C8 1.390

Angles: C1–C2–C3 124°, C2–C3–N4 116°, C2–C3–C7 118°, N4–C3–C7 87°, C3–N4–C5 96°, N4–C5–O6 133°, N4–C5–C7 92°, O6–C5–C7 135°, C3–C7–C5 85°, C3–C7–C8 118°, C5–C7–C8 115°, C7–C8–F9 109°

atom x y z
C1 1.858 1.304 0.410
C2 0.668 1.389 -0.178
C3 -0.577 0.745 0.336
N4 -0.439 -0.030 1.570
C5 -0.866 -1.216 1.044
O6 -1.029 -2.312 1.511
C7 -1.044 -0.582 -0.348
C8 -0.178 -1.170 -1.424
F9 -0.340 -0.438 -2.595
H10 2.723 1.795 -0.011
H11 1.996 0.739 1.322
H12 0.552 1.951 -1.097
H13 -1.386 1.476 0.384
H14 -0.263 0.243 2.522
H15 -2.085 -0.563 -0.663
H16 0.877 -1.133 -1.155
H17 -0.470 -2.199 -1.625

O=C(O)C/C=N\C(=O)Cc1ccc(Cl)cc1

Bonds of each atom but hydrogen, with their lengths:
O1: C2 1.202
C2: O1 1.202, O3 1.343, C4 1.508
O3: C2 1.343, H17 0.966
C4: C2 1.508, C5 1.500, H18 1.094, H19 1.087
C5: C4 1.500, N6 1.268, H20 1.085
N6: C5 1.268, C7 1.402
C7: N6 1.402, O8 1.209, C9 1.519
O8: C7 1.209
C9: C7 1.519, C10 1.507, H21 1.087, H22 1.088
C10: C9 1.507, C11 1.396, C16 1.393
C11: C10 1.396, C12 1.389, H23 1.083
C12: C11 1.389, C13 1.388, H24 1.080
C13: C12 1.388, Cl14 1.731, C15 1.389
Cl14: C13 1.731
C15: C13 1.389, C16 1.391, H25 1.080
C16: C10 1.393, C15 1.391, H26 1.082

Angles: O1–C2–O3 123°, O1–C2–C4 125°, O3–C2–C4 111°, C2–C4–C5 111°, C4–C5–N6 126°, C5–N6–C7 122°, N6–C7–O8 123°, N6–C7–C9 114°, O8–C7–C9 123°, C7–C9–C10 108°, C9–C10–C11 120°, C9–C10–C16 121°, C11–C10–C16 119°, C10–C11–C12 121°, C11–C12–C13 119°, C12–C13–Cl14 119°, C12–C13–C15 121°, Cl14–C13–C15 119°, C13–C15–C16 119°, C10–C16–C15 121°

atom x y z
O1 1.115 2.536 -0.955
C2 0.830 2.158 0.150
O3 1.737 1.947 1.118
C4 -0.565 1.870 0.644
C5 -1.545 1.819 -0.491
N6 -2.395 0.904 -0.713
C7 -2.526 -0.209 0.129
O8 -3.080 -0.159 1.202
C9 -1.954 -1.487 -0.460
C10 -0.453 -1.443 -0.328
C11 0.153 -1.795 0.879
C12 1.523 -1.655 1.057
C13 2.291 -1.155 0.014
Cl14 3.991 -0.922 0.243
C15 1.716 -0.814 -1.203
C16 0.342 -0.959 -1.364
H17 2.605 2.126 0.733
H18 -0.843 2.685 1.318
H19 -0.563 0.959 1.237
H20 -1.515 2.652 -1.186
H21 -2.374 -2.321 0.097
H22 -2.242 -1.562 -1.507
H23 -0.456 -2.166 1.694
H24 1.992 -1.915 1.994
H25 2.329 -0.421 -2.000
H26 -0.114 -0.676 -2.303

CS[C@@H]1CCC[C@@H](ON=O)C1

Bonds of each atom but hydrogen, with their lengths:
C1: S2 1.801, H12 1.088, H13 1.087, H14 1.089
S2: C1 1.801, C3 1.811
C3: S2 1.811, C4 1.525, C11 1.525, H15 1.094
C4: C3 1.525, C5 1.526, H16 1.090, H17 1.095
C5: C4 1.526, C6 1.525, H18 1.093, H19 1.090
C6: C5 1.525, C7 1.517, H20 1.090, H21 1.094
C7: C6 1.517, O8 1.448, C11 1.521, H22 1.090
O8: C7 1.448, N9 1.409
N9: O8 1.409, O10 1.175
O10: N9 1.175
C11: C3 1.525, C7 1.521, H23 1.091, H24 1.093

Angles: C1–S2–C3 100°, S2–C3–C4 108°, S2–C3–C11 112°, C4–C3–C11 110°, C3–C4–C5 111°, C4–C5–C6 111°, C5–C6–C7 112°, C6–C7–O8 107°, C6–C7–C11 112°, O8–C7–C11 110°, C7–O8–N9 109°, O8–N9–O10 111°, C3–C11–C7 112°

atom x y z
C1 2.570 -0.779 2.028
S2 1.011 -1.663 1.853
C3 0.097 -0.494 0.814
C4 -1.369 -0.915 0.791
C5 -2.192 0.052 -0.055
C6 -1.642 0.152 -1.474
C7 -0.168 0.511 -1.483
O8 -0.061 1.868 -0.988
N9 1.052 2.495 -1.583
O10 1.194 3.585 -1.168
C11 0.653 -0.420 -0.604
H12 3.189 -1.366 2.703
H13 3.090 -0.681 1.078
H14 2.406 0.204 2.467
H15 0.173 0.489 1.287
H16 -1.755 -0.957 1.810
H17 -1.442 -1.925 0.375
H18 -2.177 1.041 0.409
H19 -3.233 -0.270 -0.086
H20 -2.196 0.887 -2.058
H21 -1.747 -0.814 -1.976
H22 0.222 0.508 -2.501
H23 1.691 -0.085 -0.602
H24 0.633 -1.421 -1.042

C=CC[C@@H]1C[C@H]1c1ccc(N)cc1

Bonds of each atom but hydrogen, with their lengths:
C1: C2 1.332, H14 1.082, H15 1.081
C2: C1 1.332, C3 1.502, H16 1.086
C3: C2 1.502, C4 1.502, H17 1.095, H18 1.094
C4: C3 1.502, C5 1.497, C6 1.509, H19 1.084
C5: C4 1.497, C6 1.510, H20 1.081, H21 1.079
C6: C4 1.509, C5 1.510, C7 1.482, H22 1.082
C7: C6 1.482, C8 1.395, C13 1.397
C8: C7 1.395, C9 1.390, H23 1.083
C9: C8 1.390, C10 1.393, H24 1.083
C10: C9 1.393, N11 1.401, C12 1.395
N11: C10 1.401, H25 1.007, H26 1.007
C12: C10 1.395, C13 1.387, H27 1.084
C13: C7 1.397, C12 1.387, H28 1.082

Angles: C1–C2–C3 125°, C2–C3–C4 114°, C3–C4–C5 120°, C3–C4–C6 119°, C5–C4–C6 60°, C4–C5–C6 60°, C4–C6–C5 59°, C4–C6–C7 121°, C5–C6–C7 122°, C6–C7–C8 120°, C6–C7–C13 123°, C8–C7–C13 117°, C7–C8–C9 122°, C8–C9–C10 120°, C9–C10–N11 121°, C9–C10–C12 118°, N11–C10–C12 121°, C10–C12–C13 121°, C7–C13–C12 121°

atom x y z
C1 -0.568 2.436 -1.869
C2 -1.890 2.475 -1.713
C3 -2.720 1.410 -1.055
C4 -1.947 0.189 -0.644
C5 -2.388 -0.620 0.536
C6 -1.140 0.225 0.630
C7 0.208 -0.388 0.693
C8 1.241 0.267 1.363
C9 2.523 -0.266 1.425
C10 2.811 -1.483 0.812
N11 4.114 -1.998 0.817
C12 1.786 -2.146 0.136
C13 0.510 -1.606 0.080
H14 0.025 1.603 -1.516
H15 -0.045 3.248 -2.354
H16 -2.437 3.338 -2.080
H17 -3.206 1.837 -0.171
H18 -3.535 1.126 -1.728
H19 -1.486 -0.363 -1.455
H20 -3.260 -0.282 1.078
H21 -2.258 -1.691 0.504
H22 -1.237 1.139 1.201
H23 1.039 1.215 1.846
H24 3.305 0.269 1.949
H25 4.156 -2.999 0.712
H26 4.666 -1.699 1.604
H27 1.994 -3.091 -0.352
H28 -0.260 -2.149 -0.452

COC(=O)C[C@@H](C(=O)O)C(F)F

Bonds of each atom but hydrogen, with their lengths:
C1: O2 1.434, H13 1.083, H14 1.086, H15 1.086
O2: C1 1.434, C3 1.336
C3: O2 1.336, O4 1.206, C5 1.505
O4: C3 1.206
C5: C3 1.505, C6 1.516, H16 1.087, H17 1.089
C6: C5 1.516, C7 1.514, C10 1.515, H18 1.091
C7: C6 1.514, O8 1.199, O9 1.347
O8: C7 1.199
O9: C7 1.347, H19 0.965
C10: C6 1.515, F11 1.359, F12 1.357, H20 1.088
F11: C10 1.359
F12: C10 1.357

Angles: C1–O2–C3 114°, O2–C3–O4 124°, O2–C3–C5 111°, O4–C3–C5 125°, C3–C5–C6 111°, C5–C6–C7 111°, C5–C6–C10 112°, C7–C6–C10 110°, C6–C7–O8 125°, C6–C7–O9 111°, O8–C7–O9 123°, C6–C10–F11 110°, C6–C10–F12 110°, F11–C10–F12 107°

atom x y z
C1 2.113 1.959 2.098
O2 1.123 1.868 1.065
C3 0.990 0.651 0.531
O4 1.643 -0.306 0.865
C5 -0.047 0.644 -0.560
C6 -0.473 -0.775 -0.883
C7 -1.253 -1.375 0.267
O8 -1.562 -0.797 1.271
O9 -1.566 -2.663 0.025
C10 -1.291 -0.854 -2.156
F11 -2.405 -0.083 -2.045
F12 -0.566 -0.361 -3.192
H13 2.077 2.985 2.443
H14 3.095 1.720 1.700
H15 1.876 1.272 2.905
H16 -0.894 1.251 -0.251
H17 0.394 1.111 -1.440
H18 0.405 -1.405 -1.031
H19 -2.055 -2.977 0.796
H20 -1.602 -1.866 -2.405

O[C@H](CCF)[C@@H](O)CF

Bonds of each atom but hydrogen, with their lengths:
O1: C2 1.418, H10 0.961
C2: O1 1.418, C3 1.521, C6 1.518, H11 1.098
C3: C2 1.521, C4 1.506, H12 1.091, H13 1.091
C4: C3 1.506, F5 1.404, H14 1.088, H15 1.089
F5: C4 1.404
C6: C2 1.518, O7 1.415, C8 1.509, H16 1.096
O7: C6 1.415, H17 0.961
C8: C6 1.509, F9 1.396, H18 1.090, H19 1.085
F9: C8 1.396

Angles: O1–C2–C3 112°, O1–C2–C6 106°, C3–C2–C6 111°, C2–C3–C4 113°, C3–C4–F5 110°, C2–C6–O7 107°, C2–C6–C8 111°, O7–C6–C8 110°, C6–C8–F9 108°

atom x y z
O1 1.426 -0.787 0.306
C2 0.338 0.067 -0.005
C3 -0.309 0.658 1.238
C4 0.534 1.716 1.899
F5 1.771 1.176 2.284
C6 -0.651 -0.779 -0.786
O7 -1.704 0.075 -1.192
C8 0.005 -1.410 -1.989
F9 -0.984 -2.087 -2.705
H10 1.955 -0.351 0.979
H11 0.668 0.885 -0.659
H12 -1.258 1.116 0.954
H13 -0.520 -0.148 1.943
H14 0.066 2.104 2.801
H15 0.754 2.537 1.218
H16 -1.029 -1.574 -0.133
H17 -2.251 -0.424 -1.805
H18 0.419 -0.647 -2.648
H19 0.770 -2.124 -1.702

O=C[C@@H]1CC[C@@H](CCO)C1

Bonds of each atom but hydrogen, with their lengths:
O1: C2 1.206
C2: O1 1.206, C3 1.508, H11 1.107
C3: C2 1.508, C4 1.560, C10 1.525, H12 1.092
C4: C3 1.560, C5 1.538, H13 1.092, H14 1.088
C5: C4 1.538, C6 1.528, H15 1.092, H16 1.089
C6: C5 1.528, C7 1.518, C10 1.529, H17 1.096
C7: C6 1.518, C8 1.521, H18 1.095, H19 1.091
C8: C7 1.521, O9 1.420, H20 1.094, H21 1.090
O9: C8 1.420, H22 0.958
C10: C3 1.525, C6 1.529, H23 1.089, H24 1.094

Angles: O1–C2–C3 125°, C2–C3–C4 109°, C2–C3–C10 112°, C4–C3–C10 106°, C3–C4–C5 105°, C4–C5–C6 105°, C5–C6–C7 115°, C5–C6–C10 102°, C7–C6–C10 115°, C6–C7–C8 113°, C7–C8–O9 113°, C3–C10–C6 103°

atom x y z
O1 -1.235 1.622 2.031
C2 -1.822 1.704 0.981
C3 -1.224 1.413 -0.372
C4 -1.976 0.202 -1.005
C5 -0.928 -0.920 -1.091
C6 0.146 -0.532 -0.075
C7 1.458 -1.281 -0.227
C8 2.514 -0.844 0.776
O9 2.106 -1.030 2.123
C10 0.235 0.982 -0.270
H11 -2.892 1.987 0.962
H12 -1.365 2.312 -0.976
H13 -2.817 -0.096 -0.375
H14 -2.389 0.453 -1.980
H15 -0.480 -0.936 -2.087
H16 -1.352 -1.905 -0.904
H17 -0.255 -0.720 0.927
H18 1.850 -1.120 -1.237
H19 1.282 -2.352 -0.112
H20 2.794 0.199 0.601
H21 3.412 -1.449 0.654
H22 1.429 -0.383 2.326
H23 0.752 1.500 0.537
H24 0.758 1.195 -1.207